Calculated conformers (isolated molecules, atoms numbered as in the SMILES, hydrogens last, ±0.4 kJ/mol):

CS(=O)(=O)COC(=N)CC(N)=O:

| conformer | shape | relative energy (kJ/mol) |
| --- | --- | --- |
| 1 | C1-S2-C5-O6 110°; S2-C5-O6-C7 -82°; C5-O6-C7-N8 0°; O6-C7-C9-C10 -84°; C7-C9-C10-N11 14°; hydrogen bond N11-H···O4 1.97 Å | 0.00 |
| 2 | C1-S2-C5-O6 -62°; S2-C5-O6-C7 -99°; C5-O6-C7-N8 -8°; O6-C7-C9-C10 -78°; C7-C9-C10-N11 -6°; hydrogen bond N11-H···O3 2.01 Å | 2.94 |
| 3 | C1-S2-C5-O6 75°; S2-C5-O6-C7 -97°; C5-O6-C7-N8 3°; O6-C7-C9-C10 -161°; C7-C9-C10-N11 144°; hydrogen bond N8-H···O12 2.04 Å | 10.21 |
| 4 | C1-S2-C5-O6 94°; S2-C5-O6-C7 -87°; C5-O6-C7-N8 -1°; O6-C7-C9-C10 -163°; C7-C9-C10-N11 144°; hydrogen bond N8-H···O12 2.04 Å | 10.25 |

CC(C)Nc1nc(NCN(C)CBr)cnc1Br:

| conformer | shape | relative energy (kJ/mol) |
| --- | --- | --- |
| 1 | C1-C2-N4-C5 -159°; C2-N4-C5-N6 3°; N6-C7-N8-C9 -2°; C7-N8-C9-N10 82°; N8-C9-N10-C11 -173° | 0.00 |
| 2 | C1-C2-N4-C5 161°; C2-N4-C5-N6 -3°; N6-C7-N8-C9 155°; C7-N8-C9-N10 129°; N8-C9-N10-C11 166° | 5.24 |
| 3 | C1-C2-N4-C5 -65°; C2-N4-C5-N6 4°; N6-C7-N8-C9 -163°; C7-N8-C9-N10 -82°; N8-C9-N10-C11 172° | 7.46 |
| 4 | C1-C2-N4-C5 166°; C2-N4-C5-N6 -12°; N6-C7-N8-C9 153°; C7-N8-C9-N10 -83°; N8-C9-N10-C11 -69° | 9.14 |
| 5 | C1-C2-N4-C5 -62°; C2-N4-C5-N6 -4°; N6-C7-N8-C9 -19°; C7-N8-C9-N10 151°; N8-C9-N10-C11 164° | 12.48 |